One bond to hydrogen stretched or pressed, computed positions (Å) and forces (eV/Å, ±0.009). Atoms in the order of the SMILES, hydrogens last

| molecule | bond | relaxed length (Å) | length (Å) | force on H, away from its neighbour (eV/Å) | energy above the relaxed shape (eV) |
| --- | --- | --- | --- | --- | --- |
| CC/C(C)=C\c1ccc(Cl)cc1 | C4–H20 | 1.08 | 0.96 | 6.35 | 0.37 |

## CC/C(C)=C\c1ccc(Cl)cc1

| atom | x (Å) | y (Å) | z (Å) | Fx (eV/Å) | Fy (eV/Å) | Fz (eV/Å) |
| --- | --- | --- | --- | --- | --- | --- |
| C1 | 2.55 | 0.72 | -1.12 | -0.01 | 0.00 | 0.01 |
| C2 | 1.12 | 1.23 | -1.01 | -0.02 | -0.01 | -0.03 |
| C3 | 0.11 | 0.29 | -1.61 | -0.09 | 0.03 | 0.04 |
| C4 | 0.09 | 0.24 | -3.11 | -5.37 | 1.74 | 2.14 |
| C5 | -0.77 | -0.44 | -0.90 | 0.02 | 0.01 | 0.01 |
| C6 | -0.91 | -0.52 | 0.56 | -0.01 | -0.02 | 0.02 |
| C7 | 0.18 | -0.57 | 1.44 | -0.02 | 0.00 | 0.00 |
| C8 | 0.00 | -0.66 | 2.82 | 0.00 | -0.01 | -0.02 |
| C9 | -1.29 | -0.70 | 3.33 | 0.03 | 0.00 | 0.01 |
| Cl10 | -1.53 | -0.81 | 5.04 | -0.01 | 0.00 | 0.00 |
| C11 | -2.39 | -0.67 | 2.48 | -0.02 | -0.01 | 0.01 |
| C12 | -2.19 | -0.59 | 1.11 | 0.02 | 0.00 | -0.01 |
| H13 | 3.25 | 1.42 | -0.67 | 0.01 | 0.01 | -0.01 |
| H14 | 2.67 | -0.24 | -0.62 | 0.00 | -0.01 | 0.00 |
| H15 | 2.85 | 0.58 | -2.17 | 0.00 | 0.00 | -0.01 |
| H16 | 1.04 | 2.19 | -1.54 | 0.00 | 0.00 | 0.00 |
| H17 | 0.88 | 1.43 | 0.03 | 0.00 | 0.00 | 0.02 |
| H18 | -0.12 | 1.23 | -3.52 | -0.11 | 0.04 | 0.04 |
| H19 | -0.67 | -0.45 | -3.47 | -0.08 | 0.05 | 0.04 |
| H20 | 0.94 | -0.04 | -3.46 | 5.64 | -1.85 | -2.27 |
| H21 | -1.49 | -1.03 | -1.46 | 0.00 | 0.01 | 0.01 |
| H22 | 1.19 | -0.58 | 1.05 | 0.01 | 0.00 | 0.00 |
| H23 | 0.84 | -0.71 | 3.48 | -0.01 | 0.00 | 0.01 |
| H24 | -3.39 | -0.72 | 2.90 | 0.00 | 0.00 | -0.01 |
| H25 | -3.05 | -0.57 | 0.45 | 0.00 | 0.00 | 0.00 |